**Calculated geometry (isolated molecules, Å, at the energy minimum)**

Cc1c(/C=N/O)cnc2c1N[C@H](F)C2, C9H10FN3O

24
C9H10FN3O
C -1.814 0.179 1.025
C -0.447 0.163 0.415
C 0.722 0.603 1.078
C 0.769 1.108 2.447
N -0.247 1.150 3.222
O 0.128 1.684 4.463
C 1.949 0.576 0.410
N 2.129 0.149 -0.847
C 1.037 -0.273 -1.453
C -0.237 -0.286 -0.876
N -1.169 -0.735 -1.824
C -0.459 -1.405 -2.872
F -0.334 -2.770 -2.576
C 0.928 -0.772 -2.865
H -1.872 -0.500 1.875
H -2.053 1.169 1.406
H -2.569 -0.103 0.294
H 1.731 1.458 2.816
H -0.696 1.665 4.956
H 2.837 0.923 0.925
H -2.005 -1.192 -1.501
H -0.991 -1.359 -3.817
H 1.691 -1.498 -3.133
H 0.972 0.062 -3.567

Rotational constants (GHz): 1.691, 0.380, 0.327

O/N=C(/Cc1ccccc1)c1ccc(Cl)cc1, C14H12ClNO

29
C14H12ClNO
O 2.116 -2.354 -1.667
N 2.466 -1.328 -0.775
C 1.575 -0.410 -0.710
C 1.871 0.718 0.242
C 0.880 0.732 1.381
C -0.150 1.667 1.431
C -1.081 1.642 2.465
C -0.988 0.678 3.461
C 0.038 -0.262 3.418
C 0.963 -0.235 2.383
C 0.284 -0.397 -1.437
C -0.595 -1.478 -1.364
C -1.832 -1.428 -1.991
C -2.185 -0.291 -2.707
Cl -3.726 -0.225 -3.491
C -1.326 0.794 -2.800
C -0.098 0.737 -2.154
H 2.892 -2.916 -1.632
H 1.828 1.669 -0.291
H 2.886 0.585 0.614
H -0.228 2.417 0.653
H -1.875 2.374 2.491
H -1.709 0.658 4.266
H 0.116 -1.014 4.191
H 1.757 -0.971 2.343
H -0.310 -2.359 -0.809
H -2.519 -2.258 -1.928
H -1.618 1.667 -3.364
H 0.571 1.585 -2.221

Rotational constants (GHz): 0.566, 0.284, 0.220

O/N=C(\Cc1ccccc1)c1ccc(Cl)cc1, C14H12ClNO

29
C14H12ClNO
O 2.637 2.165 -0.028
N 1.246 2.319 -0.101
C 0.666 1.275 -0.571
C 1.392 0.027 -0.993
C 1.384 -1.050 0.070
C 1.584 -0.735 1.414
C 1.581 -1.735 2.380
C 1.379 -3.062 2.016
C 1.183 -3.385 0.678
C 1.185 -2.383 -0.286
C -0.807 1.348 -0.677
C -1.468 2.581 -0.657
C -2.848 2.650 -0.751
C -3.582 1.474 -0.865
Cl -5.307 1.556 -0.983
C -2.953 0.240 -0.888
C -1.566 0.183 -0.797
H 2.915 3.020 0.308
H 0.925 -0.359 -1.898
H 2.419 0.294 -1.236
H 1.742 0.296 1.702
H 1.734 -1.476 3.418
H 1.373 -3.837 2.769
H 1.025 -4.413 0.385
H 1.026 -2.638 -1.327
H -0.886 3.487 -0.571
H -3.357 3.602 -0.742
H -3.539 -0.663 -0.971
H -1.084 -0.784 -0.798

Rotational constants (GHz): 0.669, 0.232, 0.188